**Reaction enthalpies from bond strengths, calculated (gas phase, 298.15 K, bond dissociation enthalpies in kcal/mol, ±0.5 kcal/mol)**

COC1CCN(OC)C1 + CCl (chloromethane) → C (methane) + CON1CCC(Cl)(OC)C1
Broken: H-C in COC1CCN(OC)C1 95.5, C-Cl in CCl (chloromethane) 83.6
Formed: H-C in C (methane) 104.7, C-Cl in CON1CCC(Cl)(OC)C1 83.8
ΔH = 179.1 - 188.5 = -9.4 kcal/mol